**Geometry and vibrations (calculated, gas phase, Å, at the energy minimum)**

C[C@H](O)[C@]1(F)C[C@@H]1S, C5H9FOS

Frequencies (harmonic, cm-1): 68, 130, 177, 211, 248, 260, 266, 329, 343, 395, 423, 535, 583, 719, 738, 864, 902, 930, 978, 1010, 1037, 1040, 1066, 1097, 1108, 1139, 1232, 1284, 1320, 1343, 1403, 1415, 1442, 1488, 1502, 1510, 2692, 3045, 3098, 3125, 3140, 3147, 3180, 3247, 3819
Zero-point energy: 3.659 eV
Entropy at 298.15 K (vibrations below 60 cm^-1 counted as 60): 390.6 J/(mol K)
Rotational constants (GHz): 2.441, 1.271, 1.067

17
C5H9FOS
C -0.61 -0.66 0.13
C 0.88 1.46 0.56
H 0.15 1.82 1.27
H 0.49 -2.26 1.07
C -0.35 -1.61 1.29
H -0.25 -1.93 -1.30
H 1.32 1.66 -1.60
H -1.24 -2.22 1.46
C 0.50 1.48 -0.92
H -1.46 1.19 -2.19
H -1.44 -0.00 0.35
F 1.68 -0.57 -0.49
H -0.12 -1.05 2.19
H 1.91 1.67 0.79
C 0.59 0.20 -0.16
O -0.99 -1.37 -1.05
S -1.07 2.19 -1.38

C[C@H](O)[C@@]1(O)C[C@H]2CCN[C@H]2C1, C9H17NO2

Frequencies (harmonic, cm-1): 72, 90, 103, 177, 213, 228, 277, 308, 321, 333, 361, 387, 422, 472, 494, 518, 593, 611, 696, 710, 797, 823, 832, 866, 904, 916, 932, 939, 945, 1002, 1011, 1033, 1047, 1057, 1083, 1095, 1115, 1136, 1149, 1162, 1180, 1218, 1250, 1252, 1276, 1282, 1299, 1306, 1328, 1335, 1349, 1354, 1368, 1388, 1393, 1425, 1437, 1464, 1476, 1490, 1495, 1499, 1505, 1512, 3008, 3016, 3028, 3042, 3044, 3056, 3077, 3091, 3095, 3107, 3114, 3126, 3138, 3142, 3522, 3781, 3836
Zero-point energy: 7.088 eV
Entropy at 298.15 K (vibrations below 60 cm^-1 counted as 60): 435.2 J/(mol K)
Rotational constants (GHz): 1.974, 0.596, 0.555

29
C9H17NO2
H -2.98 -0.11 -1.58
C -2.77 -1.17 -1.46
O -1.33 -1.30 1.12
H 1.80 1.84 -0.96
H -0.74 -0.99 -2.15
C 0.10 1.25 1.10
C 2.51 0.90 0.86
H -0.65 1.21 -0.91
H 2.70 2.96 0.06
H -0.16 -2.99 -1.32
O -1.09 -2.81 -1.21
H 0.97 3.03 1.56
H -3.12 -1.69 -2.34
C 2.01 2.12 0.08
C 1.21 0.14 1.16
H -0.39 1.37 2.06
C -0.71 -0.74 -0.03
H 1.27 -0.61 -0.88
C -1.28 -1.39 -1.29
H -1.93 1.04 0.29
H -3.30 -1.53 -0.59
C -0.90 0.77 0.05
H 1.12 -1.89 0.34
H 3.23 0.30 0.31
C 0.81 -0.87 0.08
H -1.34 -2.26 0.99
N 0.75 2.51 0.72
H 1.23 -0.33 2.13
H 2.98 1.24 1.79

C[C@H](O)[C@]12CCC[C@@]1(C)S[C@H]2C, C10H18OS

Frequencies (harmonic, cm-1): 81, 97, 171, 196, 220, 224, 240, 244, 254, 280, 293, 316, 323, 352, 376, 402, 471, 490, 511, 569, 604, 638, 699, 721, 841, 870, 898, 918, 937, 960, 994, 1023, 1027, 1036, 1043, 1085, 1110, 1116, 1123, 1161, 1168, 1193, 1198, 1216, 1232, 1259, 1280, 1309, 1337, 1345, 1357, 1368, 1383, 1409, 1413, 1413, 1421, 1479, 1484, 1494, 1496, 1497, 1501, 1505, 1506, 1513, 2980, 3011, 3021, 3024, 3029, 3034, 3061, 3087, 3090, 3092, 3099, 3101, 3107, 3112, 3126, 3132, 3163, 3842
Zero-point energy: 7.241 eV
Entropy at 298.15 K (vibrations below 60 cm^-1 counted as 60): 453.0 J/(mol K)
Rotational constants (GHz): 1.014, 0.793, 0.745

30
C10H18OS
H 0.29 0.52 2.82
C -0.13 0.00 -0.01
O -1.92 -1.07 -1.19
S 0.87 -1.91 1.14
C -0.63 -0.00 2.59
C -1.28 0.18 -1.00
C 0.89 -1.85 -1.66
C 2.31 -0.13 -0.47
H 2.71 1.86 0.34
H 3.19 -0.73 -0.23
H -3.11 1.30 -1.24
H -0.84 0.52 -1.95
H 0.81 -1.24 -2.56
H -0.83 -0.70 3.40
C -2.29 1.21 -0.52
H 0.52 1.94 -0.69
H 0.01 -2.49 -1.60
H 2.44 0.26 -1.49
C 2.05 1.01 0.50
H -1.45 0.72 2.57
H -2.72 0.90 0.43
H -1.47 -1.31 1.10
H 0.12 1.93 1.02
C 0.58 1.35 0.23
C -0.55 -0.75 1.28
C 1.04 -0.97 -0.44
H -2.71 -0.93 -1.71
H 1.77 -2.48 -1.76
H 2.18 0.66 1.52
H -1.85 2.20 -0.41

C[C@H](O)[C@@]12CCC[C@@]1(C)S[C@H]2C, C10H18OS

Frequencies (harmonic, cm-1): 139, 160, 194, 219, 224, 236, 256, 268, 273, 300, 308, 333, 340, 370, 399, 404, 450, 470, 512, 541, 627, 686, 715, 736, 802, 855, 877, 902, 933, 939, 972, 986, 1026, 1036, 1041, 1070, 1080, 1104, 1117, 1137, 1159, 1172, 1197, 1203, 1239, 1244, 1258, 1280, 1295, 1312, 1325, 1377, 1398, 1413, 1422, 1426, 1444, 1486, 1488, 1497, 1498, 1499, 1504, 1507, 1522, 1526, 3018, 3032, 3044, 3046, 3068, 3075, 3076, 3080, 3108, 3111, 3113, 3118, 3129, 3137, 3142, 3163, 3176, 3840
Zero-point energy: 7.266 eV
Entropy at 298.15 K (vibrations below 60 cm^-1 counted as 60): 438.6 J/(mol K)
Rotational constants (GHz): 1.045, 0.897, 0.694

30
C10H18OS
H -1.95 -1.15 1.88
C -0.16 -0.10 -0.32
H 1.03 -0.89 -2.99
H 2.07 0.54 -3.05
C 0.65 -1.24 0.36
C 2.05 -1.04 0.91
H 2.76 -0.73 0.16
H 2.38 -1.99 1.34
H -2.30 1.96 0.16
H -0.05 1.14 -2.09
O 0.66 -2.28 -0.63
H -2.90 0.23 1.38
H -1.74 -1.63 -0.44
H -1.17 2.44 -1.11
H 2.35 -0.73 -1.85
C -1.92 -0.24 1.28
C 1.59 -0.18 -2.39
H 1.09 -3.04 -0.25
H 0.04 -1.60 1.20
C -1.27 2.24 -0.04
C -1.61 -0.57 -0.23
C 0.63 0.56 -1.47
H -2.26 -0.01 -0.89
H -1.21 1.53 2.43
C -0.80 0.73 1.82
H -1.07 3.18 0.48
H 2.06 -0.29 1.70
H -0.06 0.19 2.41
C -0.26 1.21 0.48
S 1.38 1.75 -0.23

C[C@H]1S[C@]2(C)CCC[C@@]12[C@H](C)O, C10H18OS

Frequencies (harmonic, cm-1): 118, 140, 170, 188, 204, 223, 239, 272, 278, 302, 316, 340, 341, 355, 372, 415, 449, 508, 520, 571, 627, 656, 733, 736, 802, 852, 872, 906, 932, 937, 975, 979, 1014, 1030, 1044, 1060, 1094, 1100, 1125, 1144, 1157, 1178, 1195, 1206, 1225, 1241, 1257, 1280, 1292, 1307, 1322, 1384, 1394, 1404, 1419, 1421, 1432, 1486, 1490, 1494, 1497, 1500, 1508, 1511, 1521, 1527, 3023, 3040, 3043, 3045, 3069, 3077, 3080, 3098, 3105, 3109, 3110, 3113, 3129, 3137, 3151, 3152, 3187, 3845
Zero-point energy: 7.259 eV
Entropy at 298.15 K (vibrations below 60 cm^-1 counted as 60): 444.3 J/(mol K)
Rotational constants (GHz): 0.961, 0.901, 0.735

30
C10H18OS
C -0.21 1.33 1.04
O -2.53 0.50 -0.35
H 2.03 -1.73 0.96
H 2.01 -0.22 1.88
H 0.58 0.48 2.90
C -0.57 -1.43 0.47
C -1.02 1.58 -1.89
H -0.08 1.52 -2.42
H 3.15 -0.43 0.57
C -0.30 0.04 0.18
H -0.45 -2.46 -1.48
H 0.80 -2.95 -0.36
H -1.11 0.96 2.93
H 0.79 -0.59 -2.25
S 1.34 1.81 0.11
H -0.17 -1.74 1.43
H -1.63 -1.69 0.44
C 2.13 -0.65 0.89
H -1.82 1.62 -2.63
H 0.15 2.19 2.98
H 2.18 -1.42 -1.55
H -1.01 2.02 0.79
C 0.23 -2.09 -0.72
C 1.20 -1.01 -1.33
C -0.13 1.23 2.55
C 1.20 -0.03 -0.16
H -3.17 0.77 -1.00
H -1.30 -0.50 -1.66
H -1.03 2.51 -1.33
C -1.26 0.37 -1.01

C[C@H](O)[C@@]12CCN[C@H]1NCC2, C8H16N2O

Frequencies (harmonic, cm-1): 76, 142, 148, 208, 227, 278, 280, 327, 332, 431, 452, 520, 560, 619, 636, 719, 744, 760, 796, 804, 872, 898, 920, 926, 949, 974, 991, 1020, 1034, 1047, 1068, 1111, 1123, 1165, 1178, 1202, 1206, 1217, 1257, 1270, 1281, 1288, 1299, 1343, 1346, 1361, 1378, 1384, 1404, 1408, 1427, 1467, 1482, 1490, 1500, 1502, 1511, 1519, 1528, 2909, 2960, 3039, 3052, 3062, 3067, 3071, 3108, 3111, 3127, 3130, 3135, 3140, 3501, 3540, 3596
Zero-point energy: 6.693 eV
Entropy at 298.15 K (vibrations below 60 cm^-1 counted as 60): 403.7 J/(mol K)
Rotational constants (GHz): 1.369, 1.258, 0.936

27
C8H16N2O
H 2.55 1.56 -0.55
H 1.57 -0.01 1.13
H -0.95 1.52 -1.19
H 2.01 -2.15 -0.01
H 0.46 -2.79 0.58
N -1.60 1.12 0.77
H -1.31 -1.94 -0.26
H -0.66 0.10 2.05
C 0.72 -0.67 0.94
C 1.06 0.13 -1.40
O -0.11 -0.70 2.09
H 1.58 2.22 -1.86
H 1.88 -0.58 -1.43
H -2.20 1.94 0.79
H 1.74 -2.38 1.72
C -2.35 -0.07 0.26
C -0.54 1.25 -0.20
C 1.27 -2.08 0.78
N 0.59 2.14 0.00
C -1.32 -0.90 -0.57
H -3.19 0.23 -0.36
H -2.73 -0.64 1.10
H 0.95 1.99 0.94
H 0.61 0.16 -2.39
C 1.55 1.57 -0.99
C 0.00 -0.17 -0.33
H -1.58 -0.87 -1.63